# Calculated reaction enthalpies from bond strengths (gas phase, 298.15 K, bond dissociation enthalpies in kJ/mol, ±3 kJ/mol)

OCN1CCC(c2ccccc2)CC1 + chlorine (ClCl) → hydrogen chloride (Cl) + OCN1CCC(c2ccccc2)C(Cl)C1; broken H-C in OCN1CCC(c2ccccc2)CC1 420.2, Cl-Cl in chlorine (ClCl) 242.0; formed H-Cl in hydrogen chloride (Cl) 431.1, C-Cl in OCN1CCC(c2ccccc2)C(Cl)C1 362.3; ΔH 662.2 - 793.4 = -131.2 kJ/mol